**Computed enthalpies of homolysis (gas phase, 298.15 K, some bonds left out, machine-learned potential, ±0.5 kcal/mol)**

CC(=O)OCNC(=O)NCS(C)(=O)=O:

{"bond": "C-C", "radicals_formed": "[CH3] (methyl radical) + CS(=O)(=O)CNC(=O)NCO[C]=O", "enthalpy_of_homolysis_kcal_per_mol": 95.5}
{"bond": "C-O", "radicals_formed": "C[C]=O (acetyl radical) + CS(=O)(=O)CNC(=O)NC[O]", "enthalpy_of_homolysis_kcal_per_mol": 101.4}
{"bond": "C-O", "radicals_formed": "CC([O])=O + [CH2]NC(=O)NCS(C)(=O)=O", "enthalpy_of_homolysis_kcal_per_mol": 87.6}
{"bond": "C-N", "radicals_formed": "[CH2]OC(C)=O + CS(=O)(=O)CNC([NH])=O", "enthalpy_of_homolysis_kcal_per_mol": 96.6}
{"bond": "C-N", "radicals_formed": "CC(=O)OC[NH] + CS(=O)(=O)CN[C]=O", "enthalpy_of_homolysis_kcal_per_mol": 99.7}
{"bond": "C-N", "radicals_formed": "CC(=O)OCN[C]=O + CS(=O)(=O)C[NH]", "enthalpy_of_homolysis_kcal_per_mol": 97.8}
{"bond": "C-N", "radicals_formed": "CC(=O)OCNC([NH])=O + [CH2]S(C)(=O)=O", "enthalpy_of_homolysis_kcal_per_mol": 96.4}
{"bond": "C-S", "radicals_formed": "[CH2]NC(=O)NCOC(C)=O + C[S](=O)=O", "enthalpy_of_homolysis_kcal_per_mol": 67.3}
{"bond": "C-S", "radicals_formed": "CC(=O)OCNC(=O)NC[S](=O)=O + [CH3] (methyl radical)", "enthalpy_of_homolysis_kcal_per_mol": 71.9}
{"bond": "C-H", "radicals_formed": "[CH2]C(=O)OCNC(=O)NCS(C)(=O)=O + [H] (hydrogen atom)", "enthalpy_of_homolysis_kcal_per_mol": 98.5}
{"bond": "C-H", "radicals_formed": "CC(=O)O[CH]NC(=O)NCS(C)(=O)=O + [H] (hydrogen atom)", "enthalpy_of_homolysis_kcal_per_mol": 98.8}
{"bond": "N-H", "radicals_formed": "CC(=O)OC[N]C(=O)NCS(C)(=O)=O + [H] (hydrogen atom)", "enthalpy_of_homolysis_kcal_per_mol": 107.6}
{"bond": "N-H", "radicals_formed": "CC(=O)OCNC(=O)[N]CS(C)(=O)=O + [H] (hydrogen atom)", "enthalpy_of_homolysis_kcal_per_mol": 106.9}
{"bond": "C-H", "radicals_formed": "CC(=O)OCNC(=O)N[CH]S(C)(=O)=O + [H] (hydrogen atom)", "enthalpy_of_homolysis_kcal_per_mol": 93.6}
{"bond": "C-H", "radicals_formed": "[CH2]S(=O)(=O)CNC(=O)NCOC(C)=O + [H] (hydrogen atom)", "enthalpy_of_homolysis_kcal_per_mol": 104.2}

CP(C)Oc1nnc[nH]1:

{"bond": "C-P", "radicals_formed": "[CH3] (methyl radical) + C[P]Oc1nnc[nH]1", "enthalpy_of_homolysis_kcal_per_mol": 75.1}
{"bond": "O-P", "radicals_formed": "C[P]C + [O]c1nnc[nH]1", "enthalpy_of_homolysis_kcal_per_mol": 64.2}
{"bond": "C-O", "radicals_formed": "CP(C)[O] + [c]1nnc[nH]1", "enthalpy_of_homolysis_kcal_per_mol": 80.2}
{"bond": "C-H", "radicals_formed": "[CH2]P(C)Oc1nnc[nH]1 + [H] (hydrogen atom)", "enthalpy_of_homolysis_kcal_per_mol": 99.3}
{"bond": "C-H", "radicals_formed": "CP(C)Oc1nn[c][nH]1 + [H] (hydrogen atom)", "enthalpy_of_homolysis_kcal_per_mol": 117.9}
{"bond": "N-H", "radicals_formed": "CP(C)OC1=NN=C[N]1 + [H] (hydrogen atom)", "enthalpy_of_homolysis_kcal_per_mol": 93.1}

COc1ccc(C(F)(F)F)o1:

{"bond": "C-O", "radicals_formed": "[CH3] (methyl radical) + [O]c1ccc(C(F)(F)F)o1", "enthalpy_of_homolysis_kcal_per_mol": 48.4}
{"bond": "C-O", "radicals_formed": "C[O] (methoxy radical) + FC(F)(F)c1cc[c]o1", "enthalpy_of_homolysis_kcal_per_mol": 110.3}
{"bond": "C-C", "radicals_formed": "COc1cc[c]o1 + F[C](F)F", "enthalpy_of_homolysis_kcal_per_mol": 117.1}
{"bond": "C-F", "radicals_formed": "COc1ccc([C](F)F)o1 + [F] (fluorine atom)", "enthalpy_of_homolysis_kcal_per_mol": 118.9}
{"bond": "C-H", "radicals_formed": "[CH2]Oc1ccc(C(F)(F)F)o1 + [H] (hydrogen atom)", "enthalpy_of_homolysis_kcal_per_mol": 99.6}
{"bond": "C-H", "radicals_formed": "COc1[c]cc(C(F)(F)F)o1 + [H] (hydrogen atom)", "enthalpy_of_homolysis_kcal_per_mol": 121.4}
{"bond": "C-H", "radicals_formed": "COc1c[c]c(C(F)(F)F)o1 + [H] (hydrogen atom)", "enthalpy_of_homolysis_kcal_per_mol": 120.8}

CCC1CCC(C)C(C)C1:

{"bond": "C-C", "radicals_formed": "[CH3] (methyl radical) + [CH2]C1CCC(C)C(C)C1", "enthalpy_of_homolysis_kcal_per_mol": 89.4}
{"bond": "C-C", "radicals_formed": "[CH2]C (ethyl radical) + CC1C[CH]CCC1C", "enthalpy_of_homolysis_kcal_per_mol": 87.8}
{"bond": "C-C", "radicals_formed": "CCC1CC[CH]C(C)C1 + [CH3] (methyl radical)", "enthalpy_of_homolysis_kcal_per_mol": 88.7}
{"bond": "C-C", "radicals_formed": "CCC1C[CH]C(C)CC1 + [CH3] (methyl radical)", "enthalpy_of_homolysis_kcal_per_mol": 88.5}
{"bond": "C-H", "radicals_formed": "[CH2]CC1CCC(C)C(C)C1 + [H] (hydrogen atom)", "enthalpy_of_homolysis_kcal_per_mol": 100.9}
{"bond": "C-H", "radicals_formed": "C[CH]C1CCC(C)C(C)C1 + [H] (hydrogen atom)", "enthalpy_of_homolysis_kcal_per_mol": 98.6}
{"bond": "C-H", "radicals_formed": "CC[C]1CCC(C)C(C)C1 + [H] (hydrogen atom)", "enthalpy_of_homolysis_kcal_per_mol": 97.4}
{"bond": "C-H", "radicals_formed": "CCC1[CH]CC(C)C(C)C1 + [H] (hydrogen atom)", "enthalpy_of_homolysis_kcal_per_mol": 99.0}
{"bond": "C-H", "radicals_formed": "CCC1C[CH]C(C)C(C)C1 + [H] (hydrogen atom)", "enthalpy_of_homolysis_kcal_per_mol": 99.0}
{"bond": "C-H", "radicals_formed": "CCC1CC[C](C)C(C)C1 + [H] (hydrogen atom)", "enthalpy_of_homolysis_kcal_per_mol": 97.7}
{"bond": "C-H", "radicals_formed": "[CH2]C1CCC(CC)CC1C + [H] (hydrogen atom)", "enthalpy_of_homolysis_kcal_per_mol": 101.5}
{"bond": "C-H", "radicals_formed": "CCC1CCC(C)[C](C)C1 + [H] (hydrogen atom)", "enthalpy_of_homolysis_kcal_per_mol": 97.6}
{"bond": "C-H", "radicals_formed": "[CH2]C1CC(CC)CCC1C + [H] (hydrogen atom)", "enthalpy_of_homolysis_kcal_per_mol": 101.5}
{"bond": "C-H", "radicals_formed": "CCC1[CH]C(C)C(C)CC1 + [H] (hydrogen atom)", "enthalpy_of_homolysis_kcal_per_mol": 99.0}

CC(C)(C)c1nc(C(=O)O)c[nH]1:

{"bond": "C-C", "radicals_formed": "[CH3] (methyl radical) + C[C](C)c1nc(C(=O)O)c[nH]1", "enthalpy_of_homolysis_kcal_per_mol": 75.8}
{"bond": "C-C", "radicals_formed": "C[C](C)C (tert-butyl radical) + O=C(O)c1c[nH][c]n1", "enthalpy_of_homolysis_kcal_per_mol": 108.1}
{"bond": "C-C", "radicals_formed": "CC(C)(C)c1n[c]c[nH]1 + O=[C]O", "enthalpy_of_homolysis_kcal_per_mol": 113.8}
{"bond": "C-O", "radicals_formed": "CC(C)(C)c1nc([C]=O)c[nH]1 + [OH] (hydroxyl radical)", "enthalpy_of_homolysis_kcal_per_mol": 110.8}
{"bond": "C-H", "radicals_formed": "[CH2]C(C)(C)c1nc(C(=O)O)c[nH]1 + [H] (hydrogen atom)", "enthalpy_of_homolysis_kcal_per_mol": 101.8}
{"bond": "O-H", "radicals_formed": "CC(C)(C)c1nc(C([O])=O)c[nH]1 + [H] (hydrogen atom)", "enthalpy_of_homolysis_kcal_per_mol": 110.9}
{"bond": "C-H", "radicals_formed": "CC(C)(C)c1nc(C(=O)O)[c][nH]1 + [H] (hydrogen atom)", "enthalpy_of_homolysis_kcal_per_mol": 122.0}
{"bond": "N-H", "radicals_formed": "CC(C)(C)C1=NC(C(=O)O)=C[N]1 + [H] (hydrogen atom)", "enthalpy_of_homolysis_kcal_per_mol": 96.5}

CN1CCCCC1:

{"bond": "C-N", "radicals_formed": "[CH3] (methyl radical) + C1CC[N]CC1", "enthalpy_of_homolysis_kcal_per_mol": 80.6}
{"bond": "C-H", "radicals_formed": "[CH2]N1CCCCC1 + [H] (hydrogen atom)", "enthalpy_of_homolysis_kcal_per_mol": 92.6}
{"bond": "C-H", "radicals_formed": "CN1[CH]CCCC1 + [H] (hydrogen atom)", "enthalpy_of_homolysis_kcal_per_mol": 92.1}
{"bond": "C-H", "radicals_formed": "CN1C[CH]CCC1 + [H] (hydrogen atom)", "enthalpy_of_homolysis_kcal_per_mol": 100.3}
{"bond": "C-H", "radicals_formed": "CN1CC[CH]CC1 + [H] (hydrogen atom)", "enthalpy_of_homolysis_kcal_per_mol": 99.2}

CS(=O)C(O)(C#N)C[Si](C)(C)C:

{"bond": "C-S", "radicals_formed": "[CH3] (methyl radical) + C[Si](C)(C)CC(O)(C#N)[S]=O", "enthalpy_of_homolysis_kcal_per_mol": 58.2}
{"bond": "C-S", "radicals_formed": "C[S]=O + C[Si](C)(C)C[C](O)C#N", "enthalpy_of_homolysis_kcal_per_mol": 41.3}
{"bond": "C-O", "radicals_formed": "CS(=O)[C](C#N)C[Si](C)(C)C + [OH] (hydroxyl radical)", "enthalpy_of_homolysis_kcal_per_mol": 84.4}
{"bond": "C-C", "radicals_formed": "CS(=O)[C](O)C[Si](C)(C)C + [C]#N", "enthalpy_of_homolysis_kcal_per_mol": 108.0}
{"bond": "C-C", "radicals_formed": "CS(=O)[C](O)C#N + [CH2][Si](C)(C)C", "enthalpy_of_homolysis_kcal_per_mol": 78.4}
{"bond": "C-Si", "radicals_formed": "[CH2]C(O)(C#N)S(C)=O + C[Si](C)C", "enthalpy_of_homolysis_kcal_per_mol": 93.2}
{"bond": "C-Si", "radicals_formed": "C[Si](C)CC(O)(C#N)S(C)=O + [CH3] (methyl radical)", "enthalpy_of_homolysis_kcal_per_mol": 93.1}
{"bond": "C-H", "radicals_formed": "[CH2]S(=O)C(O)(C#N)C[Si](C)(C)C + [H] (hydrogen atom)", "enthalpy_of_homolysis_kcal_per_mol": 101.9}
{"bond": "C-H", "radicals_formed": "CS(=O)C(O)(C#N)[CH][Si](C)(C)C + [H] (hydrogen atom)", "enthalpy_of_homolysis_kcal_per_mol": 97.7}
{"bond": "C-H", "radicals_formed": "[CH2][Si](C)(C)CC(O)(C#N)S(C)=O + [H] (hydrogen atom)", "enthalpy_of_homolysis_kcal_per_mol": 101.4}

N#CCC=CCOc1ccccc1:

{"bond": "C-C", "radicals_formed": "[C]#N + [CH2]C=CCOc1ccccc1", "enthalpy_of_homolysis_kcal_per_mol": 106.5}
{"bond": "C-C", "radicals_formed": "[CH2]C#N + [CH]=CCOc1ccccc1", "enthalpy_of_homolysis_kcal_per_mol": 95.1}
{"bond": "C-C", "radicals_formed": "[CH]=CCC#N + [CH2]Oc1ccccc1", "enthalpy_of_homolysis_kcal_per_mol": 100.1}
{"bond": "C-O", "radicals_formed": "[CH2]C=CCC#N + [O]c1ccccc1 (phenoxy radical)", "enthalpy_of_homolysis_kcal_per_mol": 52.4}
{"bond": "C-O", "radicals_formed": "N#CCC=CC[O] + [c]1ccccc1 (phenyl radical)", "enthalpy_of_homolysis_kcal_per_mol": 101.6}
{"bond": "C-H", "radicals_formed": "N#C[CH]C=CCOc1ccccc1 + [H] (hydrogen atom)", "enthalpy_of_homolysis_kcal_per_mol": 81.4}
{"bond": "C-H", "radicals_formed": "N#CC[C]=CCOc1ccccc1 + [H] (hydrogen atom)", "enthalpy_of_homolysis_kcal_per_mol": 111.6}
{"bond": "C-H", "radicals_formed": "N#CCC=[C]COc1ccccc1 + [H] (hydrogen atom)", "enthalpy_of_homolysis_kcal_per_mol": 110.8}
{"bond": "C-H", "radicals_formed": "N#CCC=C[CH]Oc1ccccc1 + [H] (hydrogen atom)", "enthalpy_of_homolysis_kcal_per_mol": 82.1}
{"bond": "C-H", "radicals_formed": "N#CCC=CCOc1[c]cccc1 + [H] (hydrogen atom)", "enthalpy_of_homolysis_kcal_per_mol": 112.5}
{"bond": "C-H", "radicals_formed": "N#CCC=CCOc1c[c]ccc1 + [H] (hydrogen atom)", "enthalpy_of_homolysis_kcal_per_mol": 112.5}
{"bond": "C-H", "radicals_formed": "N#CCC=CCOc1cc[c]cc1 + [H] (hydrogen atom)", "enthalpy_of_homolysis_kcal_per_mol": 113.8}